Bond dissociation enthalpies (computed, gas phase, 298.15 K, from a machine-learned potential, ±0.5 kcal/mol)

**CC(C)COS(C)(=O)=O**

bond  radicals formed                                bond dissociation enthalpy (kcal/mol)
C-S   CC(C)CO[S](=O)=O + methyl radical ([CH3])      78.2
O-S   CC(C)C[O] + C[S](=O)=O                         81.5
C-C   methyl radical ([CH3]) + C[CH]COS(C)(=O)=O     88.8
C-O   [CH2]C(C)C + CS([O])(=O)=O                     89.1
C-C   isopropyl radical (C[CH]C) + [CH2]OS(C)(=O)=O  89.8
C-H   C[C](C)COS(C)(=O)=O + hydrogen atom ([H])      97.3
C-H   CC(C)[CH]OS(C)(=O)=O + hydrogen atom ([H])     100.1
C-H   [CH2]C(C)COS(C)(=O)=O + hydrogen atom ([H])    102.0
C-H   [CH2]S(=O)(=O)OCC(C)C + hydrogen atom ([H])    104.8

**CCCOS(C)(=O)=O**

bond  radicals formed                             bond dissociation enthalpy (kcal/mol)
C-S   CCCO[S](=O)=O + methyl radical ([CH3])      78.2
O-S   CCC[O] + C[S](=O)=O                         81.6
C-O   [CH2]CC + CS([O])(=O)=O                     88.7
C-C   ethyl radical ([CH2]C) + [CH2]OS(C)(=O)=O   90.5
C-C   methyl radical ([CH3]) + [CH2]COS(C)(=O)=O  91.2
C-H   C[CH]COS(C)(=O)=O + hydrogen atom ([H])     98.9
C-H   CC[CH]OS(C)(=O)=O + hydrogen atom ([H])     99.8
C-H   [CH2]CCOS(C)(=O)=O + hydrogen atom ([H])    101.9
C-H   [CH2]S(=O)(=O)OCCC + hydrogen atom ([H])    105.2

**COC(=O)COS(C)(=O)=O**

bond  radicals formed                                bond dissociation enthalpy (kcal/mol)
C-S   COC(=O)CO[S](=O)=O + methyl radical ([CH3])    78.9
C-O   [CH2]C(=O)OC + CS([O])(=O)=O                   81.9
O-S   COC(=O)C[O] + C[S](=O)=O                       83.2
C-O   methyl radical ([CH3]) + CS(=O)(=O)OCC([O])=O  91.1
C-C   CO[C]=O + [CH2]OS(C)(=O)=O                     92.1
C-H   COC(=O)[CH]OS(C)(=O)=O + hydrogen atom ([H])   95.4
C-H   [CH2]OC(=O)COS(C)(=O)=O + hydrogen atom ([H])  100.2
C-O   methoxy radical (C[O]) + CS(=O)(=O)OC[C]=O     101.3
C-H   [CH2]S(=O)(=O)OCC(=O)OC + hydrogen atom ([H])  104.8